# Calculated geometry and vibrations (isolated molecules, Å, at the energy minimum)

## N[C@@H]([SiH3])C(=O)NCC1CCC1, C7H16N2OSi

Vibrational wavenumbers, cm⁻¹: 30, 48, 70, 87, 127, 133, 161, 221, 251, 264, 278, 307, 352, 505, 508, 570, 600, 635, 647, 694, 715, 753, 772, 807, 846, 894, 908, 930, 935, 941, 958, 965, 970, 984, 1044, 1097, 1117, 1126, 1148, 1161, 1208, 1253, 1255, 1261, 1266, 1275, 1278, 1293, 1326, 1342, 1370, 1407, 1478, 1479, 1488, 1516, 1566, 1669, 1728, 2234, 2256, 2293, 3024, 3042, 3052, 3054, 3065, 3076, 3109, 3110, 3122, 3137, 3502, 3586, 3605
Zero-point energy: 600 kJ/mol
Entropy at 298.15 K (vibrations below 60 cm^-1 counted as 60): 473.9 J/(mol K)
Rotational constants (GHz): 1.374, 0.599, 0.541

27
N[C@@H]([SiH3])C(=O)NCC1CCC1
N 2.63 -0.88 1.25
C 1.47 -1.76 1.11
Si 0.25 -1.47 2.53
C 0.70 -1.53 -0.18
O -0.12 -2.33 -0.58
N 0.99 -0.36 -0.80
C 0.29 0.08 -1.99
C -0.87 1.02 -1.70
C -1.99 0.57 -0.74
C -2.07 2.03 -0.23
C -0.65 2.25 -0.81
H 2.94 -0.83 2.21
H 3.41 -1.22 0.70
H 1.71 -2.83 1.11
H -0.39 -0.15 2.35
H 1.02 -1.46 3.78
H -0.77 -2.53 2.57
H 1.66 0.23 -0.34
H -0.08 -0.82 -2.50
H 1.01 0.57 -2.65
H -1.31 1.33 -2.66
H -2.88 0.12 -1.16
H -1.59 -0.09 0.03
H -2.81 2.60 -0.79
H -2.21 2.19 0.83
H -0.43 3.20 -1.29
H 0.11 2.06 -0.04

## CC(C)[C@@H]1CCC[C@H](S(C)(=O)=O)O1, C9H18O3S

Vibrational wavenumbers, cm⁻¹: 42, 48, 97, 108, 124, 183, 191, 218, 229, 246, 262, 278, 302, 335, 346, 392, 427, 448, 474, 506, 530, 548, 560, 766, 797, 833, 874, 882, 929, 933, 937, 962, 971, 976, 987, 1007, 1072, 1094, 1114, 1141, 1158, 1179, 1182, 1202, 1218, 1238, 1283, 1295, 1310, 1337, 1346, 1351, 1368, 1375, 1382, 1391, 1400, 1405, 1417, 1424, 1457, 1463, 1481, 1491, 1495, 1500, 1504, 1512, 1523, 2943, 2992, 3027, 3029, 3030, 3037, 3039, 3058, 3065, 3092, 3101, 3102, 3108, 3117, 3126, 3137, 3168, 3188
Zero-point energy: 707 kJ/mol
Entropy at 298.15 K (vibrations below 60 cm^-1 counted as 60): 493.6 J/(mol K)
Rotational constants (GHz): 1.202, 0.461, 0.367

31
CC(C)[C@@H]1CCC[C@H](S(C)(=O)=O)O1
C -1.08 1.90 -1.61
C 0.11 0.97 -1.83
C 1.21 1.69 -2.59
C 0.62 0.42 -0.50
C 1.79 -0.53 -0.62
C 2.16 -1.12 0.74
C 0.93 -1.75 1.39
C -0.19 -0.73 1.40
S -1.69 -1.48 2.05
C -2.91 -0.23 1.80
O -1.47 -1.64 3.46
O -2.03 -2.61 1.24
O -0.49 -0.25 0.11
H -0.77 2.76 -1.00
H -1.45 2.28 -2.56
H -1.89 1.40 -1.09
H -0.23 0.11 -2.42
H 1.64 2.49 -1.98
H 2.02 1.02 -2.89
H 0.81 2.15 -3.49
H 0.90 1.27 0.14
H 2.65 -0.01 -1.04
H 1.52 -1.33 -1.32
H 2.95 -1.86 0.63
H 2.55 -0.33 1.38
H 1.14 -2.07 2.41
H 0.60 -2.62 0.82
H 0.04 0.10 2.08
H -3.02 -0.06 0.73
H -2.60 0.68 2.32
H -3.82 -0.63 2.23

## CS[C@@]12CCCN(COc3ncc(N)nn3)[C@@H]1N[C@H](CCO)C2, C14H24N6O2S

Vibrational wavenumbers, cm⁻¹: 16, 20, 35, 45, 53, 63, 75, 95, 130, 141, 167, 192, 195, 211, 216, 237, 267, 270, 286, 301, 323, 342, 361, 375, 402, 412, 423, 448, 496, 503, 531, 546, 547, 555, 597, 632, 645, 657, 689, 711, 741, 755, 794, 806, 811, 825, 845, 864, 883, 889, 895, 926, 933, 951, 965, 972, 982, 991, 1030, 1033, 1039, 1047, 1066, 1069, 1088, 1107, 1114, 1120, 1134, 1142, 1149, 1179, 1189, 1217, 1240, 1246, 1261, 1262, 1286, 1296, 1312, 1319, 1326, 1341, 1355, 1360, 1369, 1373, 1380, 1387, 1393, 1399, 1411, 1413, 1428, 1437, 1444, 1475, 1475, 1485, 1486, 1490, 1494, 1494, 1505, 1515, 1522, 1529, 1580, 1627, 1656, 2977, 2985, 3011, 3028, 3043, 3046, 3048, 3052, 3056, 3066, 3072, 3084, 3085, 3100, 3108, 3116, 3122, 3135, 3142, 3157, 3538, 3564, 3622, 3675
Zero-point energy: 1047 kJ/mol
Entropy at 298.15 K (vibrations below 60 cm^-1 counted as 60): 651.5 J/(mol K)
Rotational constants (GHz): 0.382, 0.153, 0.127

47
CS[C@@]12CCCN(COc3ncc(N)nn3)[C@@H]1N[C@H](CCO)C2
C 0.92 4.06 -0.34
S -0.35 2.78 -0.26
C 0.61 1.25 -0.48
C 1.60 1.04 0.67
C 2.30 -0.32 0.59
C 1.34 -1.41 0.08
N -0.03 -1.00 0.31
C -0.97 -2.08 0.33
O -1.03 -2.66 1.64
C -1.59 -1.90 2.59
N -1.42 -2.38 3.84
C -1.99 -1.67 4.78
C -2.70 -0.49 4.47
N -3.36 0.23 5.45
N -2.82 -0.09 3.22
N -2.25 -0.82 2.25
C -0.46 0.12 -0.50
N -0.65 -0.21 -1.93
C 0.09 0.75 -2.78
C 0.51 0.15 -4.12
C 1.27 -1.17 -4.02
O 0.46 -2.23 -3.54
C 1.24 1.18 -1.87
H 0.39 5.00 -0.26
H 1.45 4.04 -1.29
H 1.62 3.97 0.48
H 2.34 1.84 0.67
H 1.03 1.11 1.60
H 3.17 -0.27 -0.06
H 2.66 -0.57 1.58
H 1.52 -1.63 -0.98
H 1.51 -2.34 0.63
H -1.96 -1.72 0.05
H -0.68 -2.92 -0.30
H -1.89 -2.02 5.80
H -2.90 0.26 6.35
H -3.64 1.15 5.14
H -1.40 0.47 -0.06
H -1.63 -0.21 -2.17
H -0.52 1.64 -2.98
H 1.12 0.88 -4.65
H -0.38 -0.02 -4.73
H 2.16 -1.05 -3.40
H 1.61 -1.46 -5.01
H -0.02 -1.84 -2.79
H 2.02 0.42 -1.88
H 1.69 2.12 -2.19

## CS[C@@]12CCCN(COc3ncc(N)nn3)[C@H]1N[C@@H](CCO)C2, C14H24N6O2S

Vibrational wavenumbers, cm⁻¹: 21, 26, 34, 52, 55, 66, 81, 98, 119, 151, 162, 168, 209, 226, 240, 262, 274, 284, 298, 310, 340, 352, 360, 374, 390, 410, 428, 464, 486, 501, 502, 531, 548, 551, 574, 584, 642, 653, 661, 689, 725, 742, 792, 809, 813, 848, 861, 867, 879, 897, 914, 938, 946, 951, 970, 978, 985, 1017, 1032, 1042, 1052, 1068, 1072, 1093, 1108, 1115, 1119, 1123, 1145, 1152, 1161, 1177, 1188, 1204, 1231, 1250, 1262, 1273, 1284, 1309, 1314, 1318, 1330, 1341, 1348, 1353, 1359, 1364, 1373, 1388, 1393, 1396, 1404, 1413, 1428, 1436, 1455, 1473, 1476, 1481, 1484, 1488, 1493, 1495, 1502, 1510, 1518, 1521, 1581, 1628, 1656, 2865, 2920, 2981, 3011, 3013, 3024, 3035, 3041, 3046, 3055, 3073, 3075, 3089, 3094, 3110, 3117, 3126, 3137, 3152, 3157, 3438, 3561, 3672, 3726
Zero-point energy: 1046 kJ/mol
Entropy at 298.15 K (vibrations below 60 cm^-1 counted as 60): 647.2 J/(mol K)
Rotational constants (GHz): 0.292, 0.208, 0.172

47
CS[C@@]12CCCN(COc3ncc(N)nn3)[C@H]1N[C@@H](CCO)C2
C -2.07 2.53 1.02
S -1.29 1.19 0.10
C -1.27 -0.13 1.37
C -2.65 -0.75 1.55
C -3.09 -1.40 0.23
C -2.02 -2.32 -0.35
N -0.72 -1.67 -0.44
C 0.25 -2.43 -1.18
O 0.11 -2.16 -2.58
C 0.47 -0.93 -2.98
N 0.12 -0.65 -4.25
C 0.48 0.54 -4.66
C 1.18 1.43 -3.82
N 1.51 2.71 -4.22
N 1.51 1.07 -2.59
N 1.14 -0.14 -2.16
C -0.31 -1.22 0.86
N 1.02 -0.67 0.97
C 0.99 -0.02 2.30
C 1.95 1.16 2.37
C 3.41 0.73 2.28
O 3.75 0.16 1.03
C -0.50 0.32 2.62
H -1.42 2.96 1.78
H -3.01 2.21 1.47
H -2.30 3.30 0.28
H -2.58 -1.50 2.34
H -3.39 -0.01 1.87
H -3.31 -0.62 -0.49
H -4.00 -1.98 0.39
H -2.31 -2.64 -1.35
H -1.94 -3.23 0.27
H 0.08 -3.50 -1.12
H 1.25 -2.18 -0.85
H 0.21 0.83 -5.67
H 1.75 2.81 -5.19
H 2.18 3.15 -3.61
H -0.38 -2.05 1.60
H 1.10 0.05 0.25
H 1.32 -0.77 3.03
H 1.71 1.87 1.57
H 1.80 1.67 3.32
H 4.05 1.60 2.40
H 3.62 0.04 3.10
H 3.09 -0.51 0.83
H -0.84 -0.24 3.49
H -0.64 1.38 2.84

## O=C1N[C@@H]([N+](=O)[O-])[C@@H]1c1cccs1, C7H6N2O3S

Vibrational wavenumbers, cm⁻¹: 24, 28, 51, 100, 109, 184, 244, 294, 317, 392, 454, 489, 530, 558, 584, 640, 682, 717, 738, 763, 778, 858, 866, 879, 923, 927, 963, 1022, 1062, 1083, 1100, 1141, 1153, 1208, 1272, 1277, 1339, 1363, 1385, 1390, 1406, 1484, 1580, 1623, 1883, 3080, 3137, 3217, 3229, 3255, 3632
Zero-point energy: 343 kJ/mol
Entropy at 298.15 K (vibrations below 60 cm^-1 counted as 60): 449.8 J/(mol K)
Rotational constants (GHz): 1.198, 0.538, 0.388

19
O=C1N[C@@H]([N+](=O)[O-])[C@@H]1c1cccs1
O 0.04 -0.67 2.78
C 0.40 -0.88 1.66
N 1.59 -1.30 1.12
C 1.17 -1.24 -0.24
N 1.11 -2.57 -0.94
O 1.45 -3.57 -0.34
O 0.70 -2.53 -2.09
C -0.23 -0.77 0.25
C -0.68 0.59 -0.15
C -0.91 1.67 0.66
C -1.33 2.81 -0.07
C -1.42 2.58 -1.41
S -0.99 0.97 -1.81
H 2.46 -1.61 1.53
H 1.70 -0.58 -0.92
H -0.99 -1.54 0.07
H -0.79 1.62 1.73
H -1.56 3.76 0.38
H -1.71 3.26 -2.19

## O=C1N[C@@H]([N+](=O)[O-])[C@H]1c1cccs1, C7H6N2O3S

Vibrational wavenumbers, cm⁻¹: 33, 55, 64, 74, 121, 190, 245, 302, 346, 402, 479, 494, 513, 565, 605, 646, 673, 716, 729, 764, 807, 826, 860, 872, 922, 932, 943, 979, 1066, 1084, 1100, 1143, 1148, 1187, 1278, 1291, 1348, 1360, 1377, 1396, 1402, 1476, 1578, 1627, 1888, 3101, 3151, 3216, 3231, 3258, 3627
Zero-point energy: 344 kJ/mol
Entropy at 298.15 K (vibrations below 60 cm^-1 counted as 60): 448.1 J/(mol K)
Rotational constants (GHz): 1.082, 0.630, 0.517

19
O=C1N[C@@H]([N+](=O)[O-])[C@H]1c1cccs1
O 1.06 1.63 2.28
C 0.95 0.53 1.84
N 0.59 -0.68 2.41
C 0.58 -1.42 1.19
N -0.80 -1.75 0.69
O -0.83 -2.51 -0.27
O -1.76 -1.24 1.23
C 1.16 -0.15 0.46
C 0.43 0.42 -0.69
C -0.67 1.24 -0.67
C -1.14 1.56 -1.97
C -0.38 0.99 -2.95
S 0.89 0.05 -2.31
H 0.17 -0.88 3.30
H 1.14 -2.34 1.15
H 2.22 -0.30 0.25
H -1.12 1.60 0.25
H -1.99 2.20 -2.17
H -0.51 1.07 -4.02